Enthalpies of isomers (computed, gas phase, 298.15 K)

**C9H13N7S (±0.03 eV)**

isomer: enthalpy above the lowest of these (eV)
Cc1nnncc1N(CN(C)C)c1ncns1: 0.581
CNc1snnc1/N=N/c1cnc(C(C)C)[nH]1: 0.000
CC(C)(C)c1nnncc1CNc1nnsn1: 0.792

**C8H15NO3S (±0.01 eV)**

CS(=O)(=O)[C@H]1CC[C@@H](C(N)=O)CC1: 0.029
CS(=O)(=O)[C@H]1CC[C@H](C(N)=O)CC1: 0.000